**Geometry and vibrations, calculated (isolated molecules, Å, at the energy minimum)**

C#C[C@@]1(COCOC)CC[C@@H](C)c2nc(C(N)=O)c(CC)nc21, C17H23N3O3

46
C#C[C@@]1(COCOC)CC[C@@H](C)c2nc(C(N)=O)c(CC)nc21
H 0.9248 2.5910 3.0130
C 0.5224 2.7034 -3.5271
H -0.3125 -6.3136 -0.1783
C 0.9262 -2.1741 -0.4435
O -0.3481 -4.6132 -1.2676
H -0.3423 0.7282 -3.5418
H 1.5155 2.3741 -3.2229
C -0.2536 1.0050 1.0696
C 0.0179 2.0727 3.3268
H 1.5505 -3.0271 -0.1663
C 3.8055 -0.3601 0.1922
H -1.9915 -3.3801 -1.1950
H -2.4481 3.6336 0.9935
H 0.5131 2.8068 -4.6109
N -1.0088 2.0246 0.6687
N -2.6497 3.9847 0.0753
C -0.7275 -5.3142 -0.0974
H 1.7025 -2.1511 2.2466
H 0.9492 -0.4966 3.9114
C -0.5372 1.6963 -3.0817
H 4.8294 -0.1073 0.0676
H -1.0715 0.2880 2.8705
C 1.2276 -1.0048 0.4950
C 0.9619 -1.4065 1.9537
H 1.1495 -1.8860 -1.4721
H 1.9625 0.3244 2.7350
O -0.4490 -2.4879 -0.3113
H -1.5197 2.0480 -3.3816
C -0.4897 1.4797 -1.5979
H -0.0232 -1.8741 2.0007
H -0.3405 -4.8284 0.7992
H -3.1865 4.8191 -0.0648
O -2.0946 3.9019 -2.1172
H -1.8166 -5.3777 -0.0219
C -1.1304 2.2770 -0.6359
C 1.0080 -0.1936 2.8653
H 0.3227 3.6802 -3.0916
H 0.0940 1.8695 4.3946
H -0.8261 2.7359 3.1583
N 0.2527 0.4461 -1.1888
H -0.6440 -2.9400 -2.3063
C -1.9946 3.4625 -0.9846
C 2.6413 -0.6437 0.3247
C 0.3722 0.1982 0.1111
C -0.1361 0.7660 2.5577
C -0.9074 -3.3368 -1.3240

Harmonic vibrations (cm^-1): 11, 22, 34, 37, 41, 66, 84, 95, 111, 122, 139, 153, 160, 180, 212, 217, 226, 237, 265, 277, 284, 301, 306, 319, 343, 354, 382, 407, 420, 451, 465, 478, 487, 513, 546, 582, 594, 622, 632, 651, 658, 665, 683, 698, 715, 747, 789, 803, 841, 848, 888, 930, 954, 961, 980, 987, 1022, 1046, 1051, 1062, 1086, 1093, 1094, 1105, 1137, 1145, 1157, 1177, 1181, 1187, 1195, 1204, 1232, 1239, 1252, 1258, 1280, 1290, 1320, 1324, 1337, 1345, 1365, 1374, 1383, 1392, 1404, 1409, 1411, 1436, 1447, 1451, 1479, 1482, 1494, 1497, 1499, 1502, 1506, 1508, 1509, 1514, 1515, 1524, 1579, 1593, 1598, 1757, 2167, 3004, 3013, 3026, 3030, 3032, 3040, 3042, 3047, 3070, 3082, 3085, 3088, 3090, 3100, 3112, 3116, 3132, 3139, 3147, 3152, 3460, 3599, 3746
Zero-point energy: 1010.5 kJ/mol
Entropy at 298.15 K (vibrations below 60 cm^-1 counted as 60): 675.6 J/(mol K)
Rotational constants (GHz): 0.334, 0.180, 0.153

C#C[C@@]1(COc2ncnc3ccccc23)[C@H](C(F)F)[C@@H]1OC(F)F, C16H12F4N2O2

36
C#C[C@@]1(COc2ncnc3ccccc23)[C@H](C(F)F)[C@@H]1OC(F)F
C -2.5141 -3.8693 1.7879
C 1.6583 1.3946 -0.5690
O 0.2698 -0.3947 0.0713
C 1.1503 2.5078 0.3425
C -1.8716 -2.6798 -1.5084
O 0.4336 3.1399 -1.9054
H 5.1195 0.2243 0.0653
C -1.9903 -3.1218 0.7127
C 0.7272 3.1204 -3.2324
F -0.3966 1.9130 1.9778
H 2.4149 3.3826 -1.2562
F -0.6450 3.8382 0.9853
H 1.8338 2.8474 1.1074
N -2.3849 -3.4194 -0.5667
H -0.0115 -0.9744 2.4932
F 1.1895 1.9098 -3.6158
H -0.9832 2.1004 0.0868
H -2.5403 -4.1439 3.8977
H 1.1830 -0.3006 -1.7897
C 3.0013 0.9353 -0.3180
H -3.2112 -4.6638 1.5652
C -1.0789 -2.0845 0.9854
C -1.2279 -2.5252 3.3404
C -2.1357 -3.5720 3.0745
H -0.9496 -2.3055 4.3609
H -2.1731 -2.8928 -2.5254
F 1.7023 4.0045 -3.5289
C -0.7007 -1.7854 2.3099
N -0.9840 -1.6514 -1.3763
C -0.2768 2.5453 0.7825
H -0.1698 0.7994 -1.5581
C 4.1290 0.5618 -0.1139
H -0.1711 3.3640 -3.7891
C 1.5124 2.8227 -1.0623
C -0.6034 -1.3810 -0.1593
C 0.6946 0.3542 -1.0720

Harmonic vibrations (cm^-1): 15, 20, 37, 47, 65, 72, 84, 88, 94, 107, 142, 154, 181, 198, 221, 251, 276, 309, 322, 372, 418, 435, 447, 471, 485, 508, 513, 537, 539, 551, 587, 610, 616, 627, 638, 649, 677, 696, 744, 786, 789, 816, 825, 838, 877, 893, 913, 946, 970, 980, 987, 1009, 1019, 1033, 1037, 1082, 1101, 1109, 1119, 1122, 1131, 1134, 1148, 1180, 1181, 1211, 1216, 1241, 1285, 1289, 1310, 1317, 1329, 1344, 1376, 1384, 1393, 1415, 1416, 1434, 1437, 1456, 1492, 1500, 1516, 1538, 1620, 1625, 1671, 2181, 3090, 3131, 3144, 3171, 3187, 3189, 3191, 3201, 3203, 3213, 3217, 3462
Zero-point energy: 683.2 kJ/mol
Entropy at 298.15 K (vibrations below 60 cm^-1 counted as 60): 633.7 J/(mol K)
Rotational constants (GHz): 0.405, 0.139, 0.125

C#C[C@@]1(Cc2ccnc3cccc(CO)c23)CN[C@H](F)SC1, C17H17FN2OS

39
C#C[C@@]1(Cc2ccnc3cccc(CO)c23)CN[C@H](F)SC1
N 2.5415 1.7996 2.2009
N -2.9712 0.1688 -3.0599
C 1.6678 2.4504 1.4773
H 1.7441 3.5312 1.4781
C 3.4007 -0.2153 3.0279
H 0.3434 0.4028 -2.7649
H -3.6297 0.8302 -2.6687
H 0.0235 2.4503 0.1121
H 0.1515 -2.6314 0.2032
C 0.3059 -2.6563 1.2760
H 4.1181 -2.0773 3.7769
C 0.6811 1.8250 0.6940
C 1.3968 -1.7237 1.7484
C 2.3571 -2.3079 2.5464
C -2.8331 2.4037 -0.1656
H 4.1386 0.4082 3.5110
C 1.4326 -0.3001 1.5269
H -1.5066 -1.1660 -2.4700
H -2.7779 -0.8705 -1.2850
H -0.8405 -2.3029 2.8049
H -2.9754 1.2518 -4.8150
C -2.0593 1.6223 -0.6613
C 0.5590 0.4563 0.6679
H -1.1477 -0.7721 0.3422
O -0.9609 -2.3571 1.8539
C -1.2017 0.6137 -1.2912
C -0.2506 1.2138 -2.3406
H 2.3096 -3.3769 2.7080
C 2.4307 0.4403 2.2304
H -3.4894 3.1066 0.2852
C -2.2661 0.7862 -4.1336
H 0.6024 -3.6753 1.5314
F -1.5959 -0.2099 -4.8171
H 0.4357 1.9359 -1.9064
C -2.1304 -0.3928 -2.0186
S -1.0919 2.0918 -3.6770
C -0.4227 -0.2211 -0.2584
H 0.1305 -0.9611 -0.8413
C 3.3802 -1.5712 3.1716

Harmonic vibrations (cm^-1): 19, 44, 62, 75, 104, 107, 128, 136, 155, 167, 187, 211, 239, 264, 276, 297, 317, 335, 375, 386, 394, 418, 468, 476, 488, 491, 513, 530, 562, 573, 598, 615, 647, 653, 657, 681, 697, 706, 754, 776, 785, 801, 818, 827, 846, 863, 888, 925, 928, 954, 970, 980, 992, 999, 1016, 1042, 1045, 1060, 1078, 1116, 1141, 1154, 1167, 1171, 1180, 1196, 1230, 1240, 1265, 1268, 1282, 1292, 1326, 1341, 1346, 1355, 1370, 1373, 1382, 1400, 1422, 1423, 1444, 1472, 1482, 1496, 1496, 1506, 1542, 1549, 1619, 1638, 1653, 2163, 3033, 3045, 3054, 3056, 3091, 3101, 3114, 3134, 3149, 3162, 3173, 3197, 3215, 3228, 3457, 3541, 3828
Zero-point energy: 816.3 kJ/mol
Entropy at 298.15 K (vibrations below 60 cm^-1 counted as 60): 593.3 J/(mol K)
Rotational constants (GHz): 0.507, 0.152, 0.136

C#C[C@@]1(Cl)C[C@@](NC)(NO)CC[C@]1(Cl)OC(F)(F)F, C10H13Cl2F3N2O2

32
C#C[C@@]1(Cl)C[C@@](NC)(NO)CC[C@]1(Cl)OC(F)(F)F
C -2.3610 -2.3376 1.2793
N 0.4655 2.2238 0.8991
C 1.0931 -1.3951 0.0170
H 2.0089 -1.9034 -0.2691
H -0.8004 1.1428 -1.1346
F 1.8448 0.0600 -3.6913
H 2.0752 0.1109 1.1934
H 1.0568 2.4858 0.1232
C -1.0343 0.5801 -0.2317
H -0.2273 4.1493 1.2666
C 1.4239 -1.0526 -3.1072
C -1.8516 -1.6940 0.3980
C 0.0865 -1.4986 -1.1235
H -0.8036 -0.4969 2.0688
H -1.9758 0.9556 0.1665
C 1.3656 0.0590 0.3720
Cl -0.1307 -3.2008 -1.5862
H 1.8117 0.5626 -0.4876
F 2.4702 -1.6407 -2.5296
H 0.7031 1.1985 3.4169
C -1.2590 -0.8823 -0.6612
H -2.8104 -2.9116 2.0521
H 0.6781 -1.9371 0.8672
C -0.6370 3.1668 1.0431
N -0.4198 0.4397 2.1031
O 0.4581 -0.6934 -2.2340
H -1.2579 2.8565 1.8800
O 0.6509 0.3149 3.0449
F 0.9761 -1.8660 -4.0522
H -1.2733 3.2550 0.1563
Cl -2.4302 -0.8697 -2.0246
C 0.1037 0.8186 0.7849

Harmonic vibrations (cm^-1): 39, 46, 74, 95, 103, 116, 127, 144, 156, 170, 188, 199, 218, 229, 242, 262, 274, 325, 335, 356, 369, 386, 395, 414, 438, 479, 486, 504, 542, 580, 597, 629, 638, 662, 670, 676, 713, 729, 773, 775, 840, 867, 904, 935, 944, 992, 1000, 1017, 1033, 1073, 1081, 1128, 1137, 1158, 1161, 1177, 1194, 1232, 1252, 1262, 1266, 1282, 1304, 1330, 1345, 1362, 1378, 1401, 1450, 1472, 1484, 1494, 1500, 1513, 1531, 1551, 2176, 2999, 3056, 3072, 3080, 3095, 3130, 3136, 3139, 3147, 3456, 3531, 3551, 3830
Zero-point energy: 619.7 kJ/mol
Entropy at 298.15 K (vibrations below 60 cm^-1 counted as 60): 589.6 J/(mol K)
Rotational constants (GHz): 0.440, 0.261, 0.225

C#C[C@@]1(Cl)C[C@](NC)(NO)CC[C@@]1(Cl)OC(F)(F)F, C10H13Cl2F3N2O2

32
C#C[C@@]1(Cl)C[C@](NC)(NO)CC[C@@]1(Cl)OC(F)(F)F
H -1.7910 -0.1361 -2.0688
H 3.1556 3.0111 -0.4584
H 2.1823 1.6680 1.1446
H 1.5147 3.6159 -0.2465
H -0.2411 1.7468 -1.6658
H -0.0546 -4.2392 2.8706
C -0.2987 -2.7496 -2.0094
C -1.2628 -1.2605 -0.3321
O -0.1934 -2.0439 -0.8634
H -2.1562 0.6443 -0.5336
C 2.1061 2.7486 -0.5657
N 1.8577 1.5322 0.1947
H 0.7498 0.0687 2.1440
H 1.9194 2.5739 -1.6234
C -0.5176 -2.2959 1.8030
C -0.7843 -1.0296 1.1311
O 0.0075 2.4513 2.1489
H 1.2849 -0.8042 0.7139
F 0.9344 -2.9659 -2.4420
C -1.4120 0.0591 -1.0702
H -0.7033 2.1362 2.7149
Cl -2.7973 -2.1532 -0.3632
H -0.3697 2.9412 0.3145
F -0.8802 -3.9276 -1.8305
C -0.0851 0.8100 -1.1273
C -0.2643 -3.3252 2.3725
F -0.9695 -2.1105 -2.9674
H 0.6626 0.2399 -1.6778
C 0.4664 1.0999 0.2674
C 0.4915 -0.1759 1.1150
Cl -2.0915 -0.2115 2.0632
N -0.4602 2.0816 0.8471

Harmonic vibrations (cm^-1): 36, 48, 69, 84, 99, 102, 117, 137, 156, 182, 191, 202, 226, 252, 274, 278, 311, 323, 342, 355, 374, 396, 404, 418, 461, 476, 486, 509, 547, 581, 599, 623, 629, 645, 662, 671, 718, 760, 769, 793, 818, 871, 896, 949, 965, 982, 1007, 1025, 1045, 1080, 1104, 1110, 1137, 1155, 1177, 1179, 1187, 1223, 1231, 1260, 1272, 1300, 1308, 1328, 1351, 1374, 1384, 1406, 1461, 1476, 1483, 1492, 1501, 1510, 1520, 1537, 2182, 2978, 3051, 3081, 3090, 3094, 3110, 3134, 3134, 3153, 3462, 3481, 3519, 3797
Zero-point energy: 620.1 kJ/mol
Entropy at 298.15 K (vibrations below 60 cm^-1 counted as 60): 588.7 J/(mol K)
Rotational constants (GHz): 0.452, 0.269, 0.215